Calculated enthalpies of homolysis (isolated molecules, 298.15 K, some bonds left out, machine-learned potential, ±2 kJ/mol)

CNCC(=O)O:

bond: radicals formed | enthalpy of homolysis (kJ/mol)
- C-O: CNC[C]=O + hydroxyl radical, [OH] | 453
- N-H: C[N]CC(=O)O + hydrogen atom, [H] | 396
- C-H: [CH2]NCC(=O)O + hydrogen atom, [H] | 389
- C-C: [CH2]NC + O=[C]O | 355
- C-N: methyl radical, [CH3] + [NH]CC(=O)O | 342
- C-H: CN[CH]C(=O)O + hydrogen atom, [H] | 329
- C-N: C[NH] + [CH2]C(=O)O | 329

NCc1cccc2cc(Cc3ccccc3)[nH]c12:

- C-H: NCc1cccc2[c]c(Cc3ccccc3)[nH]c12 + hydrogen atom, [H] | 500
- C-H: NCc1cc[c]c2cc(Cc3ccccc3)[nH]c12 + hydrogen atom, [H] | 473
- C-H: NCc1[c]ccc2cc(Cc3ccccc3)[nH]c12 + hydrogen atom, [H] | 472
- C-H: NCc1c[c]cc2cc(Cc3ccccc3)[nH]c12 + hydrogen atom, [H] | 472
- C-H: NCc1cccc2cc(Cc3cc[c]cc3)[nH]c12 + hydrogen atom, [H] | 472
- C-H: NCc1cccc2cc(Cc3[c]cccc3)[nH]c12 + hydrogen atom, [H] | 471
- C-H: NCc1cccc2cc(Cc3c[c]ccc3)[nH]c12 + hydrogen atom, [H] | 471
- N-H: [NH]Cc1cccc2cc(Cc3ccccc3)[nH]c12 + hydrogen atom, [H] | 422
- C-C: [CH2]N + [c]1cccc2cc(Cc3ccccc3)[nH]c12 | 417
- C-C: NCc1cccc2c[c][nH]c12 + benzyl radical, [CH2]c1ccccc1 | 414
- N-H: NCc1cccc2c1[N]C(Cc1ccccc1)=C2 + hydrogen atom, [H] | 390
- C-C: [CH2]c1cc2cccc(CN)c2[nH]1 + phenyl radical, [c]1ccccc1 | 370
- C-H: N[CH]c1cccc2cc(Cc3ccccc3)[nH]c12 + hydrogen atom, [H] | 351
- C-H: NCc1cccc2cc([CH]c3ccccc3)[nH]c12 + hydrogen atom, [H] | 335
- C-N: amino radical, [NH2] + [CH2]c1cccc2cc(Cc3ccccc3)[nH]c12 | 315